Bonds broken and formed, calculated (gas phase, 298.15 K, bond dissociation enthalpies in kcal/mol, from a machine-learned potential, ±0.7 kcal/mol)

CC(=O)NC1(C(N)=O)CCCCC1S(C)(=O)=O + F -> CC(=O)F + CS(=O)(=O)C1CCCCC1(N)C(N)=O: ΔH 6.2 kcal/mol
  broken: C-N in CC(=O)NC1(C(N)=O)CCCCC1S(C)(=O)=O 93.7, F-H in F 136.3
  formed: C-F in CC(=O)F 121.7, N-H in CS(=O)(=O)C1CCCCC1(N)C(N)=O 102.1